Conformers (calculated, isolated molecules, atoms numbered as in the SMILES, hydrogens last, ±0.4 kJ/mol)

C=CO[C@@H](C#CC)/C=C/c1ccc(N)cc1:

conformer  shape                                                                                         relative energy (kJ/mol)
1          C1-C2-O3-C4 -3°; C2-O3-C4-C5 73°; O3-C4-C8-C9 118°; C8-C9-C10-C11 -9°; C12-C13-N14-H28 -27°   0.0
2          C1-C2-O3-C4 -3°; C2-O3-C4-C5 73°; O3-C4-C8-C9 120°; C8-C9-C10-C11 2°; C12-C13-N14-H28 -158°   0.0
3          C1-C2-O3-C4 -2°; C2-O3-C4-C5 72°; O3-C4-C8-C9 120°; C8-C9-C10-C11 -174°; C12-C13-N14-H28 26°  0.1
4          C1-C2-O3-C4 1°; C2-O3-C4-C5 161°; O3-C4-C8-C9 129°; C8-C9-C10-C11 173°; C12-C13-N14-H28 26°   3.6
5          C1-C2-O3-C4 1°; C2-O3-C4-C5 162°; O3-C4-C8-C9 129°; C8-C9-C10-C11 -179°; C12-C13-N14-H28 26°  3.7

C=CO[C@@H](C#CC)/C=C\c1ccc(N)cc1:

conformer  shape                                                                                          relative energy (kJ/mol)
1          C1-C2-O3-C4 1°; C2-O3-C4-C5 161°; O3-C4-C8-C9 134°; C8-C9-C10-C11 -141°; C12-C13-N14-H28 157°  0.0
2          C1-C2-O3-C4 -1°; C2-O3-C4-C5 73°; O3-C4-C8-C9 97°; C8-C9-C10-C11 -36°; C12-C13-N14-H28 -156°   0.1
3          C1-C2-O3-C4 -2°; C2-O3-C4-C5 73°; O3-C4-C8-C9 97°; C8-C9-C10-C11 -37°; C12-C13-N14-H28 157°    0.2
4          C1-C2-O3-C4 -1°; C2-O3-C4-C5 73°; O3-C4-C8-C9 97°; C8-C9-C10-C11 -37°; C12-C13-N14-H28 27°     0.2

NC[C@@H]1CC[C@@H](C2CC2)C1=O:

conformer  shape                                                    relative energy (kJ/mol)
1          H12-N1-C2-C3 -165°; N1-C2-C3-C4 66°; C5-C6-C7-C8 -155°   0.0
2          H12-N1-C2-C3 -165°; N1-C2-C3-C4 65°; C5-C6-C7-C8 88°     1.0
3          H12-N1-C2-C3 -52°; N1-C2-C3-C4 -173°; C5-C6-C7-C8 -156°  3.4
4          H12-N1-C2-C3 63°; N1-C2-C3-C4 -173°; C5-C6-C7-C8 86°     4.6
5          H12-N1-C2-C3 62°; N1-C2-C3-C4 64°; C5-C6-C7-C8 41°       5.4

CCO[C@@H]1CC[C@@H](C=O)[C@H](OC)C1:

conformer  shape                                                                                                                                      relative energy (kJ/mol)
1          C1-C2-O3-C4 -176°; C2-O3-C4-C5 -75°; C6-C7-C8-O9 5°; C7-C10-O11-C12 164°; O3 on C4 equatorial; C8 on C7 equatorial; O11 on C10 equatorial  0.0
2          C1-C2-O3-C4 178°; C2-O3-C4-C5 -160°; C6-C7-C8-O9 6°; C7-C10-O11-C12 163°; O3 on C4 equatorial; C8 on C7 equatorial; O11 on C10 equatorial  0.9
3          C1-C2-O3-C4 -84°; C2-O3-C4-C5 -83°; C6-C7-C8-O9 7°; C7-C10-O11-C12 167°; O3 on C4 equatorial; C8 on C7 equatorial; O11 on C10 equatorial   4.8
4          C1-C2-O3-C4 173°; C2-O3-C4-C5 57°; C6-C7-C8-O9 3°; C7-C10-O11-C12 164°; O3 on C4 equatorial; C8 on C7 equatorial; O11 on C10 equatorial    8.8
5          C1-C2-O3-C4 -173°; C2-O3-C4-C5 71°; C6-C7-C8-O9 94°; C7-C10-O11-C12 154°; O3 on C4 equatorial; C8 on C7 equatorial; O11 on C10 equatorial  9.6

CCO[C@@H]1CC[C@H](C=O)[C@@H](OC)C1:

conformer  shape                                                                                                                                   relative energy (kJ/mol)
1          C1-C2-O3-C4 175°; C2-O3-C4-C5 -166°; C6-C7-C8-O9 -1°; C7-C10-O11-C12 -164°; O3 on C4 axial; C8 on C7 equatorial; O11 on C10 equatorial  0.0
2          C1-C2-O3-C4 175°; C2-O3-C4-C5 -163°; C6-C7-C8-O9 -132°; C7-C10-O11-C12 -169°; O3 on C4 equatorial; C8 on C7 axial; O11 on C10 axial     0.5
3          C1-C2-O3-C4 -84°; C2-O3-C4-C5 -85°; C6-C7-C8-O9 91°; C7-C10-O11-C12 -165°; O3 on C4 axial; C8 on C7 equatorial; O11 on C10 equatorial   3.0
4          C1-C2-O3-C4 -174°; C2-O3-C4-C5 -76°; C6-C7-C8-O9 10°; C7-C10-O11-C12 -75°; O3 on C4 equatorial; C8 on C7 axial; O11 on C10 axial        3.0
5          C1-C2-O3-C4 83°; C2-O3-C4-C5 -152°; C6-C7-C8-O9 11°; C7-C10-O11-C12 -171°; O3 on C4 equatorial; C8 on C7 axial; O11 on C10 axial        7.7

CCO[C@@H]1CC[C@H](C=O)[C@H](OC)C1:

conformer  shape                                                                                                                                  relative energy (kJ/mol)
1          C1-C2-O3-C4 179°; C2-O3-C4-C5 -161°; C6-C7-C8-O9 11°; C7-C10-O11-C12 164°; O3 on C4 equatorial; C8 on C7 axial; O11 on C10 equatorial  0.0
2          C1-C2-O3-C4 175°; C2-O3-C4-C5 -164°; C6-C7-C8-O9 86°; C7-C10-O11-C12 70°; O3 on C4 equatorial; C8 on C7 axial; O11 on C10 equatorial   4.3
3          C1-C2-O3-C4 85°; C2-O3-C4-C5 -153°; C6-C7-C8-O9 11°; C7-C10-O11-C12 166°; O3 on C4 equatorial; C8 on C7 axial; O11 on C10 equatorial   4.7
4          C1-C2-O3-C4 110°; C2-O3-C4-C5 -67°; C6-C7-C8-O9 10°; C7-C10-O11-C12 166°; O3 on C4 equatorial; C8 on C7 axial; O11 on C10 equatorial   5.3
5          C1-C2-O3-C4 84°; C2-O3-C4-C5 -154°; C6-C7-C8-O9 16°; C7-C10-O11-C12 77°; O3 on C4 equatorial; C8 on C7 axial; O11 on C10 equatorial    5.9